Computed bond strengths (isolated molecules, 298.15 K, ±2 kJ/mol)

N#Cc1ccc(CC(=O)SCCC(=O)O)cc1

bond,radicals formed,bond dissociation enthalpy (kJ/mol)
C-C,[C]#N + O=C(O)CCSC(=O)Cc1cc[c]cc1,560
C-C,N#Cc1cc[c]cc1 + [CH2]C(=O)SCCC(=O)O,411
C-C,[CH2]c1ccc(C#N)cc1 + O=[C]SCCC(=O)O,297
C-S,N#Cc1ccc(C[C]=O)cc1 + O=C(O)CC[S],325
C-S,N#Cc1ccc(CC(=O)[S])cc1 + [CH2]CC(=O)O,332
C-C,[CH2]SC(=O)Cc1ccc(C#N)cc1 + [CH2]C(=O)O,341
C-C,[CH2]CSC(=O)Cc1ccc(C#N)cc1 + O=[C]O,388
C-O,N#Cc1ccc(CC(=O)SCC[C]=O)cc1 + hydroxyl radical ([OH]),461
C-H,N#Cc1[c]cc(CC(=O)SCCC(=O)O)cc1 + hydrogen atom ([H]),479
C-H,N#Cc1c[c]c(CC(=O)SCCC(=O)O)cc1 + hydrogen atom ([H]),476
C-H,N#Cc1ccc([CH]C(=O)SCCC(=O)O)cc1 + hydrogen atom ([H]),352
C-H,N#Cc1ccc(CC(=O)S[CH]CC(=O)O)cc1 + hydrogen atom ([H]),409
C-H,N#Cc1ccc(CC(=O)SC[CH]C(=O)O)cc1 + hydrogen atom ([H]),395
O-H,N#Cc1ccc(CC(=O)SCCC([O])=O)cc1 + hydrogen atom ([H]),463

NC(=O)CSC(=O)CC1CC1

bond,radicals formed,bond dissociation enthalpy (kJ/mol)
C-N,amino radical ([NH2]) + O=[C]CSC(=O)CC1CC1,423
C-C,N[C]=O + [CH2]SC(=O)CC1CC1,347
C-S,[CH2]C(N)=O + O=C([S])CC1CC1,318
C-S,NC(=O)C[S] + O=[C]CC1CC1,322
C-C,NC(=O)CS[C]=O + [CH2]C1CC1,347
C-C,[CH2]C(=O)SCC(N)=O + [CH]1CC1,392
N-H,[NH]C(=O)CSC(=O)CC1CC1 + hydrogen atom ([H]),481
C-H,NC(=O)[CH]SC(=O)CC1CC1 + hydrogen atom ([H]),392
C-H,NC(=O)CSC(=O)[CH]C1CC1 + hydrogen atom ([H]),370
C-H,NC(=O)CSC(=O)C[C]1CC1 + hydrogen atom ([H]),446
C-H,NC(=O)CSC(=O)CC1[CH]C1 + hydrogen atom ([H]),457

NCC(=O)SCB(O)O

bond,radicals formed,bond dissociation enthalpy (kJ/mol)
C-N,amino radical ([NH2]) + [CH2]C(=O)SCB(O)O,332
C-C,[CH2]N + O=[C]SCB(O)O,322
C-S,NC[C]=O + OB(O)C[S],314
C-S,NCC(=O)[S] + [CH2]B(O)O,311
C-B,[CH2]SC(=O)CN + O[B]O,420
B-O,NCC(=O)SC[B]O + hydroxyl radical ([OH]),629
N-H,[NH]CC(=O)SCB(O)O + hydrogen atom ([H]),424
C-H,N[CH]C(=O)SCB(O)O + hydrogen atom ([H]),316
C-H,NCC(=O)S[CH]B(O)O + hydrogen atom ([H]),378
O-H,NCC(=O)SCB([O])O + hydrogen atom ([H]),487

NCCC(=O)SCOc1ccccc1

bond,radicals formed,bond dissociation enthalpy (kJ/mol)
C-N,amino radical ([NH2]) + [CH2]CC(=O)SCOc1ccccc1,363
C-C,[CH2]N + [CH2]C(=O)SCOc1ccccc1,331
C-C,[CH2]CN + O=[C]SCOc1ccccc1,352
C-S,NCC[C]=O + [S]COc1ccccc1,314
C-S,NCCC(=O)[S] + [CH2]Oc1ccccc1,310
C-O,[CH2]SC(=O)CCN + phenoxy radical ([O]c1ccccc1),250
C-O,NCCC(=O)SC[O] + phenyl radical ([c]1ccccc1),423
N-H,[NH]CCC(=O)SCOc1ccccc1 + hydrogen atom ([H]),422
C-H,N[CH]CC(=O)SCOc1ccccc1 + hydrogen atom ([H]),383
C-H,NC[CH]C(=O)SCOc1ccccc1 + hydrogen atom ([H]),393
C-H,NCCC(=O)S[CH]Oc1ccccc1 + hydrogen atom ([H]),400
C-H,NCCC(=O)SCOc1[c]cccc1 + hydrogen atom ([H]),475
C-H,NCCC(=O)SCOc1c[c]ccc1 + hydrogen atom ([H]),471
C-H,NCCC(=O)SCOc1cc[c]cc1 + hydrogen atom ([H]),475

NCSC(=O)CC(=O)O

bond,radicals formed,bond dissociation enthalpy (kJ/mol)
C-N,amino radical ([NH2]) + [CH2]SC(=O)CC(=O)O,347
C-S,[CH2]N + O=C(O)CC(=O)[S],311
C-S,NC[S] + O=[C]CC(=O)O,323
C-C,NCS[C]=O + [CH2]C(=O)O,320
C-C,[CH2]C(=O)SCN + O=[C]O,354
C-O,NCSC(=O)C[C]=O + hydroxyl radical ([OH]),455
N-H,[NH]CSC(=O)CC(=O)O + hydrogen atom ([H]),431
C-H,N[CH]SC(=O)CC(=O)O + hydrogen atom ([H]),392
C-H,NCSC(=O)[CH]C(=O)O + hydrogen atom ([H]),382
O-H,NCSC(=O)CC([O])=O + hydrogen atom ([H]),463

O=C(CBr)SCc1ccc(F)cc1

bond,radicals formed,bond dissociation enthalpy (kJ/mol)
C-C,O=[C]SCc1ccc(F)cc1 + [CH2]Br,332
C-Br,[CH2]C(=O)SCc1ccc(F)cc1 + bromine atom ([Br]),259
C-S,O=[C]CBr + Fc1ccc(C[S])cc1,314
C-S,O=C([S])CBr + [CH2]c1ccc(F)cc1,268
C-C,[CH2]SC(=O)CBr + Fc1cc[c]cc1,411
C-F,O=C(CBr)SCc1cc[c]cc1 + fluorine atom ([F]),530
C-H,O=C([CH]Br)SCc1ccc(F)cc1 + hydrogen atom ([H]),386
C-H,O=C(CBr)S[CH]c1ccc(F)cc1 + hydrogen atom ([H]),359
C-H,O=C(CBr)SCc1[c]cc(F)cc1 + hydrogen atom ([H]),473
C-H,O=C(CBr)SCc1c[c]c(F)cc1 + hydrogen atom ([H]),482